Computed conformers (gas phase, atoms numbered as in the SMILES, hydrogens last, from a machine-learned potential, ±0.4 kJ/mol):

C=C/C=C(/OC)C(=O)F:

conformer: shape, ΔE (kJ/mol)
1: C1-C2-C3-C4 -180°; C3-C4-O5-C6 0°; C3-C4-C7-O8 0°, 0.0
2: C1-C2-C3-C4 179°; C3-C4-O5-C6 1°; C3-C4-C7-O8 -175°, 5.3
3: C1-C2-C3-C4 180°; C3-C4-O5-C6 -116°; C3-C4-C7-O8 16°, 8.9
4: C1-C2-C3-C4 179°; C3-C4-O5-C6 -120°; C3-C4-C7-O8 -168°, 10.1
5: C1-C2-C3-C4 -47°; C3-C4-O5-C6 -3°; C3-C4-C7-O8 142°, 25.2

C=C/C=C(\OC)C(=O)F:

1: C1-C2-C3-C4 -179°; C3-C4-O5-C6 -121°; C3-C4-C7-O8 -173°, 0.0
2: C1-C2-C3-C4 -180°; C3-C4-O5-C6 -114°; C3-C4-C7-O8 9°, 4.6
3: C1-C2-C3-C4 -12°; C3-C4-O5-C6 -123°; C3-C4-C7-O8 -172°, 11.8
4: C1-C2-C3-C4 -180°; C3-C4-O5-C6 0°; C3-C4-C7-O8 0°, 14.2

C=C/C=C(\OC)C(=O)N(C)C:

1: C1-C2-C3-C4 -179°; C3-C4-O5-C6 -127°; C3-C4-C7-O8 45°; C4-C7-N9-C10 -176°, 0.0
2: C1-C2-C3-C4 -179°; C3-C4-O5-C6 -127°; C3-C4-C7-O8 43°; C4-C7-N9-C10 -178°, 0.0
3: C1-C2-C3-C4 -179°; C3-C4-O5-C6 -161°; C3-C4-C7-O8 -125°; C4-C7-N9-C10 -173°, 2.9
4: C1-C2-C3-C4 -11°; C3-C4-O5-C6 -134°; C3-C4-C7-O8 49°; C4-C7-N9-C10 18°, 11.6
5: C1-C2-C3-C4 180°; C3-C4-O5-C6 8°; C3-C4-C7-O8 -45°; C4-C7-N9-C10 175°, 12.8

C=C/C=C(/OC)C(=O)SC:

1: C1-C2-C3-C4 180°; C3-C4-O5-C6 -2°; C3-C4-C7-O8 -3°; C4-C7-S9-C10 -180°, 0.0
2: C1-C2-C3-C4 -180°; C3-C4-O5-C6 87°; C3-C4-C7-O8 -7°; C4-C7-S9-C10 179°, 9.8
3: C1-C2-C3-C4 -179°; C3-C4-O5-C6 -147°; C3-C4-C7-O8 -131°; C4-C7-S9-C10 180°, 21.9

C=C/C=C(\OC)C(=O)SC:

1: C1-C2-C3-C4 -178°; C3-C4-O5-C6 90°; C3-C4-C7-O8 -7°; C4-C7-S9-C10 179°, 0.0
2: C1-C2-C3-C4 -179°; C3-C4-O5-C6 -136°; C3-C4-C7-O8 -155°; C4-C7-S9-C10 -176°, 3.8
3: C1-C2-C3-C4 178°; C3-C4-O5-C6 130°; C3-C4-C7-O8 157°; C4-C7-S9-C10 176°, 3.8

C=C/C=C(/OC)C(=O)[N+](=O)[O-]:

1: C1-C2-C3-C4 -180°; C3-C4-O5-C6 0°; C3-C4-C7-O8 -4°; C4-C7-N9-O10 -88°, 0.0
2: C1-C2-C3-C4 -180°; C3-C4-O5-C6 66°; C3-C4-C7-O8 14°; C4-C7-N9-O10 -113°, 7.8
3: C1-C2-C3-C4 -179°; C3-C4-O5-C6 -126°; C3-C4-C7-O8 -160°; C4-C7-N9-O10 -114°, 17.5
4: C1-C2-C3-C4 45°; C3-C4-O5-C6 2°; C3-C4-C7-O8 -139°; C4-C7-N9-O10 37°, 20.1
5: C1-C2-C3-C4 49°; C3-C4-O5-C6 9°; C3-C4-C7-O8 47°; C4-C7-N9-O10 51°, 22.3